# Bond dissociation enthalpies (calculated, gas phase, 298.15 K, some bonds left out, ±2 kJ/mol)

## CCc1cccc2cc(S(C)(=O)=O)[nH]c12

bond	radicals formed	bond dissociation enthalpy (kJ/mol)
C-S	CCc1cccc2cc([S](=O)=O)[nH]c12 + [CH3]	302.7
C-C	[CH3] + [CH2]c1cccc2cc(S(C)(=O)=O)[nH]c12	321.2
C-H	C[CH]c1cccc2cc(S(C)(=O)=O)[nH]c12 + [H]	362.7
C-S	CCc1cccc2c[c][nH]c12 + C[S](=O)=O	374.0
N-H	CCc1cccc2c1[N]C(S(C)(=O)=O)=C2 + [H]	388.9
C-H	[CH2]Cc1cccc2cc(S(C)(=O)=O)[nH]c12 + [H]	423.2
C-H	[CH2]S(=O)(=O)c1cc2cccc(CC)c2[nH]1 + [H]	433.4
C-C	[CH2]C + CS(=O)(=O)c1cc2ccc[c]c2[nH]1	436.6
C-H	CCc1[c]ccc2cc(S(C)(=O)=O)[nH]c12 + [H]	472.7
C-H	CCc1c[c]cc2cc(S(C)(=O)=O)[nH]c12 + [H]	473.4
C-H	CCc1cc[c]c2cc(S(C)(=O)=O)[nH]c12 + [H]	475.9
C-H	CCc1cccc2[c]c(S(C)(=O)=O)[nH]c12 + [H]	506.0

## OCc1cc(F)n[nH]1

bond	radicals formed	bond dissociation enthalpy (kJ/mol)
C-O	[OH] + [CH2]c1cc(F)n[nH]1	340.7
C-H	O[CH]c1cc(F)n[nH]1 + [H]	353.0
N-H	OCC1=CC(F)=N[N]1 + [H]	434.9
O-H	[O]Cc1cc(F)n[nH]1 + [H]	441.5
C-C	[CH2]O + Fc1c[c][nH]n1	448.2
C-H	OCc1[c]c(F)n[nH]1 + [H]	511.1
C-F	OCc1c[c]n[nH]1 + [F]	541.7

## C#CCCC(Br)c1ccccc1

bond	radicals formed	bond dissociation enthalpy (kJ/mol)
C-Br	C#CCC[CH]c1ccccc1 + [Br]	251.3
C-C	C#C[CH2] + [CH2]C(Br)c1ccccc1	324.8
C-C	C#CC[CH2] + Br[CH]c1ccccc1	334.4
C-H	C#CCC[C](Br)c1ccccc1 + [H]	370.4
C-H	C#C[CH]CC(Br)c1ccccc1 + [H]	376.0
C-H	C#CC[CH]C(Br)c1ccccc1 + [H]	408.1
C-C	C#CCC[CH]Br + [c]1ccccc1	428.1
C-H	C#CCCC(Br)c1c[c]ccc1 + [H]	472.1
C-H	C#CCCC(Br)c1[c]cccc1 + [H]	472.2
C-H	C#CCCC(Br)c1cc[c]cc1 + [H]	472.8
C-C	[C]#C + [CH2]CC(Br)c1ccccc1	526.9
C-H	[C]#CCCC(Br)c1ccccc1 + [H]	557.6

## CC(C)(C)c1cc(Cl)ccn1

bond	radicals formed	bond dissociation enthalpy (kJ/mol)
C-C	[CH3] + C[C](C)c1cc(Cl)ccn1	318.1
C-Cl	CC(C)(C)c1c[c]ccn1 + [Cl]	402.2
C-C	C[C](C)C + Clc1c[c]ncc1	404.5
C-H	[CH2]C(C)(C)c1cc(Cl)ccn1 + [H]	428.2
C-H	CC(C)(C)c1cc(Cl)c[c]n1 + [H]	446.8
C-H	CC(C)(C)c1[c]c(Cl)ccn1 + [H]	474.8
C-H	CC(C)(C)c1cc(Cl)[c]cn1 + [H]	482.8

## CC(=O)Oc1cccc(NC(=O)CN(C)C)c1

bond	radicals formed	bond dissociation enthalpy (kJ/mol)
C-O	C[C]=O + CN(C)CC(=O)Nc1cccc([O])c1	317.6
C-N	C[N]CC(=O)Nc1cccc(OC(C)=O)c1 + [CH3]	327.5
C-N	[CH2]C(=O)Nc1cccc(OC(C)=O)c1 + C[N]C	329.2
C-C	CC(=O)Oc1cccc(N[C]=O)c1 + [CH2]N(C)C	344.7
C-N	CC(=O)Oc1cccc([NH])c1 + CN(C)C[C]=O	360.2
C-H	CC(=O)Oc1cccc(NC(=O)[CH]N(C)C)c1 + [H]	376.5
C-C	[CH3] + CN(C)CC(=O)Nc1cccc(O[C]=O)c1	389.1
C-H	[CH2]N(C)CC(=O)Nc1cccc(OC(C)=O)c1 + [H]	394.8
C-H	[CH2]C(=O)Oc1cccc(NC(=O)CN(C)C)c1 + [H]	412.3
C-O	CC([O])=O + CN(C)CC(=O)Nc1c[c]ccc1	418.1
N-H	CC(=O)Oc1cccc([N]C(=O)CN(C)C)c1 + [H]	424.1
C-H	CC(=O)Oc1c[c]cc(NC(=O)CN(C)C)c1 + [H]	473.0
C-H	CC(=O)Oc1[c]c(NC(=O)CN(C)C)ccc1 + [H]	475.7
C-H	CC(=O)Oc1cc[c]c(NC(=O)CN(C)C)c1 + [H]	476.3
C-H	CC(=O)Oc1[c]ccc(NC(=O)CN(C)C)c1 + [H]	478.3
C-N	CC(=O)Oc1c[c]ccc1 + CN(C)CC([NH])=O	481.5

## CC(C)(C)c1cc(C(C)(C)C)on1

bond	radicals formed	bond dissociation enthalpy (kJ/mol)
C-C	C[C](C)c1cc(C(C)(C)C)no1 + [CH3]	315.4
C-C	[CH3] + C[C](C)c1cc(C(C)(C)C)on1	326.0
C-H	[CH2]C(C)(C)c1cc(C(C)(C)C)on1 + [H]	429.5
C-H	[CH2]C(C)(C)c1cc(C(C)(C)C)no1 + [H]	430.9
C-C	C[C](C)C + CC(C)(C)c1c[c]no1	442.7
C-C	CC(C)(C)c1c[c]on1 + C[C](C)C	455.0
C-H	CC(C)(C)c1[c]c(C(C)(C)C)on1 + [H]	503.0

## CSCC(C)(C)C(C)C

bond	radicals formed	bond dissociation enthalpy (kJ/mol)
C-S	[CH3] + CC(C)C(C)(C)C[S]	303.4
C-S	C[S] + [CH2]C(C)(C)C(C)C	304.4
C-C	[CH2]SC + C[C](C)C(C)C	324.9
C-C	CSC[C](C)C + C[CH]C	338.0
C-C	CSC[C](C)C(C)C + [CH3]	352.3
C-H	CS[CH]C(C)(C)C(C)C + [H]	386.9
C-H	[CH2]SCC(C)(C)C(C)C + [H]	391.1
C-H	CSCC(C)(C)[C](C)C + [H]	403.1
C-H	[CH2]C(C)C(C)(C)CSC + [H]	422.3
C-H	[CH2]C(C)(CSC)C(C)C + [H]	426.1

## C=C(C)C(O)=CC(=O)Cc1cccs1

bond	radicals formed	bond dissociation enthalpy (kJ/mol)
C-C	C=C(C)C(O)=C[C]=O + [CH2]c1cccs1	306.3
C-H	C=C(C)C(O)=CC(=O)[CH]c1cccs1 + [H]	342.2
C-H	[CH2]C(=C)C(O)=CC(=O)Cc1cccs1 + [H]	377.3
O-H	C=C(C)C([O])=CC(=O)Cc1cccs1 + [H]	401.6
C-C	C=[C]C(O)=CC(=O)Cc1cccs1 + [CH3]	408.2
C-C	[CH2]C(=O)C=C(O)C(=C)C + [c]1cccs1	424.5
C-C	[CH]=C(O)C(=C)C + O=[C]Cc1cccs1	461.4
C-O	C=C(C)[C]=CC(=O)Cc1cccs1 + [OH]	464.0
C-H	[CH]=C(C)C(O)=CC(=O)Cc1cccs1 + [H]	471.6
C-H	C=C(C)C(O)=[C]C(=O)Cc1cccs1 + [H]	482.3
C-H	C=C(C)C(O)=CC(=O)Cc1[c]ccs1 + [H]	482.4
C-H	C=C(C)C(O)=CC(=O)Cc1c[c]cs1 + [H]	483.0
C-H	C=C(C)C(O)=CC(=O)Cc1cc[c]s1 + [H]	492.3